Conformers (calculated, isolated molecules, atoms numbered as in the SMILES, hydrogens last, from a machine-learned potential, ±0.4 kJ/mol)

CC(C)c1ccc2cc(CO)cnc2c1:

| conformer | shape | relative energy (kJ/mol) |
| --- | --- | --- |
| 1 | C1-C2-C4-C5 -62°; C8-C9-C10-O11 26°; C9-C10-O11-H28 62° | 0.0 |
| 2 | C1-C2-C4-C5 -114°; C8-C9-C10-O11 -117°; C9-C10-O11-H28 55° | 0.9 |
| 3 | C1-C2-C4-C5 -63°; C8-C9-C10-O11 -2°; C9-C10-O11-H28 177° | 1.3 |
| 4 | C1-C2-C4-C5 -60°; C8-C9-C10-O11 120°; C9-C10-O11-H28 170° | 3.7 |

CS(=O)(=O)C#Cc1ccccc1OC[C@H]1CC[C@H]2CCC[C@H]21:

| conformer | shape | relative energy (kJ/mol) |
| --- | --- | --- |
| 1 | C11-C12-O13-C14 13°; C12-O13-C14-C15 174°; O13-C14-C15-C16 -172° | 0.0 |
| 2 | C11-C12-O13-C14 -6°; C12-O13-C14-C15 -175°; O13-C14-C15-C16 -52° | 1.2 |
| 3 | C11-C12-O13-C14 -37°; C12-O13-C14-C15 -66°; O13-C14-C15-C16 -172° | 2.6 |
| 4 | C11-C12-O13-C14 -1°; C12-O13-C14-C15 -179°; O13-C14-C15-C16 64° | 4.4 |
| 5 | C11-C12-O13-C14 6°; C12-O13-C14-C15 177°; O13-C14-C15-C16 -177° | 9.3 |

CS(=O)(=O)C#Cc1ccccc1OC[C@H]1CC[C@@H]2CCC[C@H]21:

| conformer | shape | relative energy (kJ/mol) |
| --- | --- | --- |
| 1 | C11-C12-O13-C14 -7°; C12-O13-C14-C15 -179°; O13-C14-C15-C16 -61° | 0.0 |
| 2 | C11-C12-O13-C14 12°; C12-O13-C14-C15 176°; O13-C14-C15-C16 177° | 7.2 |
| 3 | C11-C12-O13-C14 3°; C12-O13-C14-C15 180°; O13-C14-C15-C16 -57° | 7.3 |
| 4 | C11-C12-O13-C14 9°; C12-O13-C14-C15 175°; O13-C14-C15-C16 175° | 7.8 |

CS(=O)(=O)C#Cc1ccccc1OC[C@H]1CC[C@@H]2CCC[C@@H]21:

| conformer | shape | relative energy (kJ/mol) |
| --- | --- | --- |
| 1 | C11-C12-O13-C14 4°; C12-O13-C14-C15 177°; O13-C14-C15-C16 -178° | 0.0 |
| 2 | C11-C12-O13-C14 9°; C12-O13-C14-C15 175°; O13-C14-C15-C16 -178° | 0.0 |
| 3 | C11-C12-O13-C14 -4°; C12-O13-C14-C15 -179°; O13-C14-C15-C16 63° | 0.1 |
| 4 | C11-C12-O13-C14 -2°; C12-O13-C14-C15 -177°; O13-C14-C15-C16 -64° | 0.1 |
| 5 | C11-C12-O13-C14 -7°; C12-O13-C14-C15 -174°; O13-C14-C15-C16 -60° | 2.4 |

CC(C)(C)c1cncc(C(=O)O)c1:

| conformer | shape | relative energy (kJ/mol) |
| --- | --- | --- |
| 1 | C1-C2-C5-C6 -60°; C8-C9-C10-O11 -180°; C9-C10-O12-H25 180° | 0.0 |
| 2 | C1-C2-C5-C6 -121°; C8-C9-C10-O11 179°; C9-C10-O12-H25 180° | 0.2 |
| 3 | C1-C2-C5-C6 -180°; C8-C9-C10-O11 0°; C9-C10-O12-H25 -180° | 1.6 |
| 4 | C1-C2-C5-C6 -2°; C8-C9-C10-O11 163°; C9-C10-O12-H25 -5° | 24.7 |
| 5 | C1-C2-C5-C6 -123°; C8-C9-C10-O11 -23°; C9-C10-O12-H25 -8° | 29.3 |

CS(=O)(=O)[C@H]1CC[C@H](O[C@H]2SC[C@H](S)[C@H]3CCCC[C@]23NN)C1:

| conformer | shape | relative energy (kJ/mol) |
| --- | --- | --- |
| 1 | C1-S2-C5-C6 -179°; C7-C8-O9-C10 83°; C8-O9-C10-S11 79°; C12-C13-S14-H37 51°; C19-C20-N21-N22 -54°; hydrogen bond N22-H···O9 2.10 Å | 0.0 |
| 2 | C1-S2-C5-C6 -66°; C7-C8-O9-C10 73°; C8-O9-C10-S11 75°; C12-C13-S14-H37 -63°; C19-C20-N21-N22 -67°; O9 on C10 equatorial; S14 on C13 equatorial; C16 on C15 equatorial; C19 on C20 equatorial; N21 on C20 axial; C13 on C15 equatorial; N21 on C20 axial; C10 on C20 equatorial | 1.7 |
| 3 | C1-S2-C5-C6 62°; C7-C8-O9-C10 162°; C8-O9-C10-S11 86°; C12-C13-S14-H37 50°; C19-C20-N21-N22 -55°; hydrogen bond N22-H···O9 2.10 Å | 9.0 |
| 4 | C1-S2-C5-C6 61°; C7-C8-O9-C10 110°; C8-O9-C10-S11 -47°; C12-C13-S14-H37 52°; C19-C20-N21-N22 170°; O9 on C10 equatorial; S14 on C13 equatorial; C16 on C15 equatorial; C19 on C20 equatorial; N21 on C20 axial; C13 on C15 equatorial; N21 on C20 axial; C10 on C20 equatorial | 9.0 |
| 5 | C1-S2-C5-C6 69°; C7-C8-O9-C10 148°; C8-O9-C10-S11 72°; C12-C13-S14-H37 -57°; C19-C20-N21-N22 59° | 11.0 |